Bond lengths and angles (calculated, isolated molecules, atoms numbered as in the SMILES, hydrogens last)

N#Cc1cccc(-c2ccc(C(F)(F)F)cc2)c1

bond,length (Å)
N1#C2,1.158
C2-C3,1.435
C3:C4,1.395
C4:C5,1.388
C5:C6,1.389
C6:C7,1.398
C7-C8,1.479
C8:C9,1.398
C9:C10,1.387
C10:C11,1.391
C11-C12,1.500
C12-F13,1.338
C12-F14,1.341
C12-F15,1.336
C11:C16,1.389
C16:C17,1.388
C7:C18,1.394
C18:C3,1.395
C17:C8,1.396

angle,value (degrees)
N1-C2-C3,179.9
C2-C3-C4,119.8
C2-C3-C18,119.5
C4-C3-C18,120.7
C3-C4-C5,119.1
C4-C5-C6,120.3
C5-C6-C7,120.9
C6-C7-C8,120.8
C6-C7-C18,118.7
C8-C7-C18,120.5
C7-C8-C9,120.5
C7-C8-C17,120.7
C9-C8-C17,118.8
C8-C9-C10,120.7

C#CC[C@H]1COC(=O)[C@H]1C(=C)C

bond,length (Å)
C1#C2,1.205
C2-C3,1.461
C3-C4,1.532
C4-C5,1.523
C5-O6,1.437
O6-C7,1.356
C7=O8,1.195
C7-C9,1.524
C9-C10,1.503
C10=C11,1.333
C10-C12,1.501
C9-C4,1.539

angle,value (degrees)
C1-C2-C3,178.1
C2-C3-C4,111.6
C3-C4-C5,111.4
C3-C4-C9,112.0
C5-C4-C9,100.4
C4-C5-O6,105.4
C5-O6-C7,110.3
O6-C7-O8,121.9
O6-C7-C9,109.0
O8-C7-C9,129.1
C7-C9-C10,117.7
C7-C9-C4,102.2
C10-C9-C4,115.7
C9-C10-C11,123.9

C#CC[C@H]1COC(=O)[C@@H]1C(=C)C

bond,length (Å)
C1#C2,1.205
C2-C3,1.462
C3-C4,1.527
C4-C5,1.524
C5-O6,1.436
O6-C7,1.357
C7=O8,1.195
C7-C9,1.521
C9-C10,1.501
C10=C11,1.335
C10-C12,1.500
C9-C4,1.529

angle,value (degrees)
C1-C2-C3,178.3
C2-C3-C4,113.0
C3-C4-C5,114.9
C3-C4-C9,114.6
C5-C4-C9,101.3
C4-C5-O6,105.4
C5-O6-C7,110.2
O6-C7-O8,122.3
O6-C7-C9,109.4
O8-C7-C9,128.3
C7-C9-C10,114.9
C7-C9-C4,102.2
C10-C9-C4,115.6
C9-C10-C11,120.0

CN(/C=C/c1ccco1)CC#N

bond,length (Å)
C1-N2,1.449
N2-C3,1.390
C3=C4,1.344
C4-C5,1.442
C5:C6,1.363
C6:C7,1.431
C7:C8,1.353
C8:O9,1.363
N2-C10,1.445
C10-C11,1.480
C11#N12,1.156
O9:C5,1.364

angle,value (degrees)
C1-N2-C3,117.0
C1-N2-C10,114.4
C3-N2-C10,114.7
N2-C3-C4,126.1
C3-C4-C5,122.9
C4-C5-C6,131.9
C4-C5-O9,118.3
C6-C5-O9,109.8
C5-C6-C7,106.5
C6-C7-C8,106.0
C7-C8-O9,110.6
C8-O9-C5,107.0
N2-C10-C11,113.0
C10-C11-N12,177.0

CN(/C=C\c1ccco1)CC#N

bond,length (Å)
C1-N2,1.456
N2-C3,1.411
C3=C4,1.343
C4-C5,1.442
C5:C6,1.367
C6:C7,1.428
C7:C8,1.356
C8:O9,1.356
N2-C10,1.454
C10-C11,1.479
C11#N12,1.157
O9:C5,1.368

angle,value (degrees)
C1-N2-C3,112.9
C1-N2-C10,112.4
C3-N2-C10,114.0
N2-C3-C4,125.1
C3-C4-C5,127.0
C4-C5-C6,135.3
C4-C5-O9,115.1
C6-C5-O9,109.4
C5-C6-C7,106.6
C6-C7-C8,106.1
C7-C8-O9,110.7
C8-O9-C5,107.2
N2-C10-C11,112.6
C10-C11-N12,176.9

CSc1cccc2cc(-c3ccccc3)[nH]c12

bond,length (Å)
C1-S2,1.811
S2-C3,1.766
C3:C4,1.388
C4:C5,1.406
C5:C6,1.384
C6:C7,1.401
C7:C8,1.430
C8:C9,1.374
C9-C10,1.461
C10:C11,1.398
C11:C12,1.390
C12:C13,1.390
C13:C14,1.392
C14:C15,1.387
C9:N16,1.382
N16:C17,1.368
C17:C3,1.397
C17:C7,1.411
C15:C10,1.399

angle,value (degrees)
C1-S2-C3,99.2
S2-C3-C4,122.8
S2-C3-C17,120.1
C4-C3-C17,117.1
C3-C4-C5,121.1
C4-C5-C6,121.4
C5-C6-C7,118.9
C6-C7-C8,134.7
C6-C7-C17,118.8
C8-C7-C17,106.5
C7-C8-C9,107.4
C8-C9-C10,130.0
C8-C9-N16,108.7
C10-C9-N16,121.3